## Calculated bond dissociation enthalpies (gas phase, 298.15 K, some bonds left out, ±2 kJ/mol)

### CCC(C)C(F)(F)F

bond,radicals formed,bond dissociation enthalpy (kJ/mol)
C-C,[CH3] + [CH2]C(C)C(F)(F)F,377
C-C,[CH2]C + C[CH]C(F)(F)F,374
C-C,CC[CH]C(F)(F)F + [CH3],380
C-C,C[CH]CC + F[C](F)F,418
C-F,CCC(C)[C](F)F + [F],534
C-H,[CH2]CC(C)C(F)(F)F + [H],424
C-H,C[CH]C(C)C(F)(F)F + [H],414
C-H,CC[C](C)C(F)(F)F + [H],414
C-H,[CH2]C(CC)C(F)(F)F + [H],429

### CCC(Cc1ccncc1)N=O

bond,radicals formed,bond dissociation enthalpy (kJ/mol)
C-C,[CH3] + [CH2]C(Cc1ccncc1)N=O,370
C-C,[CH2]C + O=N[CH]Cc1ccncc1,250
C-C,CC[CH]N=O + [CH2]c1ccncc1,201
C-C,[CH2]C(CC)N=O + [c]1ccncc1,420
C-N,CC[CH]Cc1ccncc1 + [N]=O,168
C-H,[CH2]CC(Cc1ccncc1)N=O + [H],425
C-H,CC[C](Cc1ccncc1)N=O + [H],283
C-H,CCC([CH]c1ccncc1)N=O + [H],371
C-H,CCC(Cc1[c]cncc1)N=O + [H],473
C-H,CCC(Cc1c[c]ncc1)N=O + [H],449

### Fc1nc(C(F)(F)F)cs1

bond,radicals formed,bond dissociation enthalpy (kJ/mol)
C-F,[F] + FC(F)(F)c1cs[c]n1,516
C-C,Fc1n[c]cs1 + F[C](F)F,464
C-F,F[C](F)c1csc(F)n1 + [F],500
C-H,Fc1nc(C(F)(F)F)[c]s1 + [H],503